A relaxed molecule: calculated positions (bohr); atoms in the order of the SMILES, hydrogens last

22
C5H13N3O
C -1.085 -5.555 1.876
C 0.165 -3.821 -0.049
N -1.409 -3.205 -2.237
C 1.132 -1.433 1.263
O 2.195 -1.554 3.312
N 0.752 0.737 -0.008
C 1.683 3.132 0.905
C -0.051 5.251 0.067
N -0.238 5.259 -2.691
H 0.165 -5.886 3.471
H -2.818 -4.691 2.588
H -1.569 -7.354 0.999
H 1.865 -4.744 -0.772
H -1.516 -4.709 -3.406
H -3.199 -2.832 -1.665
H -0.003 0.634 -1.755
H 1.797 3.031 2.954
H 3.598 3.480 0.202
H -1.935 4.915 0.827
H 0.643 7.030 0.862
H -1.583 6.480 -3.278
H 1.411 5.841 -3.464

Bonds of each atom but hydrogen, with their lengths:
C1: C2 2.877, H10 2.053, H11 2.063, H12 2.059
C2: C1 2.877, N3 2.765, C4 2.891, H13 2.065
N3: C2 2.765, H14 1.908, H15 1.916
C4: C2 2.891, O5 2.311, N6 2.543
O5: C4 2.311
N6: C4 2.543, C7 2.727, H16 1.906
C7: N6 2.727, C8 2.863, H17 2.055, H18 2.069
C8: C7 2.863, N9 2.764, H19 2.059, H20 2.068
N9: C8 2.764, H21 1.909, H22 1.912

Double bond: C4=O5

SMILES: C[C@@H](N)C(=O)NCCN